Conformers (computed, isolated molecules, atoms numbered as in the SMILES, hydrogens last, ±0.4 kJ/mol)

N#C/C=C\[C@@H]1C[C@@H]1CCl

conformer: shape | ΔE (kJ/mol)
- 1: C3-C4-C5-C6 -143°; C6-C7-C8-Cl9 -148° | 0.0
- 2: C3-C4-C5-C6 -152°; C6-C7-C8-Cl9 83° | 1.7
- 3: C3-C4-C5-C6 -31°; C6-C7-C8-Cl9 -151° | 4.1
- 4: C3-C4-C5-C6 -153°; C6-C7-C8-Cl9 -12° | 5.8
- 5: C3-C4-C5-C6 -33°; C6-C7-C8-Cl9 82° | 10.2

N#C/C=C\[C@@H]1C[C@H]1CCl

- 1: C3-C4-C5-C6 -144°; C6-C7-C8-Cl9 152° | 0.0
- 2: C3-C4-C5-C6 33°; C6-C7-C8-Cl9 150° | 7.4
- 3: C3-C4-C5-C6 116°; C6-C7-C8-Cl9 37° | 8.1
- 4: C3-C4-C5-C6 118°; C6-C7-C8-Cl9 -81° | 8.6
- 5: C3-C4-C5-C6 36°; C6-C7-C8-Cl9 35° | 9.5

CNc1ccc(C(=O)[C@@H]2CCSC2)cc1

- 1: C1-N2-C3-C4 -167°; C5-C6-C7-O8 3°; C6-C7-C9-C10 -165° | 0.0
- 2: C1-N2-C3-C4 -14°; C5-C6-C7-O8 2°; C6-C7-C9-C10 -164° | 0.6
- 3: C1-N2-C3-C4 14°; C5-C6-C7-O8 180°; C6-C7-C9-C10 -79° | 1.0
- 4: C1-N2-C3-C4 167°; C5-C6-C7-O8 10°; C6-C7-C9-C10 -175° | 1.3
- 5: C1-N2-C3-C4 -167°; C5-C6-C7-O8 179°; C6-C7-C9-C10 -81° | 1.5

N#Cc1ccc(/C=C/OP(=O)(O)O)cc1

- 1: C5-C6-C7-C8 7°; C7-C8-O9-P10 -161°; C8-O9-P10-O11 -38°; O9-P10-O12-H20 -154°; O9-P10-O13-H21 95° | 0.0
- 2: C5-C6-C7-C8 15°; C7-C8-O9-P10 164°; C8-O9-P10-O11 34°; O9-P10-O12-H20 154°; O9-P10-O13-H21 -91° | 0.3
- 3: C5-C6-C7-C8 -20°; C7-C8-O9-P10 -30°; C8-O9-P10-O11 57°; O9-P10-O12-H20 -105°; O9-P10-O13-H21 149° | 3.0
- 4: C5-C6-C7-C8 169°; C7-C8-O9-P10 160°; C8-O9-P10-O11 38°; O9-P10-O12-H20 147°; O9-P10-O13-H21 58° | 4.6
- 5: C5-C6-C7-C8 -21°; C7-C8-O9-P10 168°; C8-O9-P10-O11 -180°; O9-P10-O12-H20 -99°; O9-P10-O13-H21 167° | 5.9

N#Cc1ccc(/C=C\OP(=O)(O)O)cc1

- 1: C5-C6-C7-C8 179°; C7-C8-O9-P10 164°; C8-O9-P10-O11 38°; O9-P10-O12-H20 155°; O9-P10-O13-H21 -97° | 0.0
- 2: C5-C6-C7-C8 177°; C7-C8-O9-P10 168°; C8-O9-P10-O11 37°; O9-P10-O12-H20 155°; O9-P10-O13-H21 -94° | 0.1
- 3: C5-C6-C7-C8 3°; C7-C8-O9-P10 167°; C8-O9-P10-O11 176°; O9-P10-O12-H20 -162°; O9-P10-O13-H21 100° | 4.4
- 4: C5-C6-C7-C8 -5°; C7-C8-O9-P10 -168°; C8-O9-P10-O11 179°; O9-P10-O12-H20 100°; O9-P10-O13-H21 -168° | 4.5

COC(=O)C[C@@H](C)C[N+](=O)[O-]

- 1: C1-O2-C3-O4 1°; O2-C3-C5-C6 171°; C3-C5-C6-C7 173°; C5-C6-C8-N9 -62°; C6-C8-N9-O10 83° | 0.0
- 2: C1-O2-C3-O4 -2°; O2-C3-C5-C6 -179°; C3-C5-C6-C7 -65°; C5-C6-C8-N9 57°; C6-C8-N9-O10 77° | 2.5
- 3: C1-O2-C3-O4 0°; O2-C3-C5-C6 -180°; C3-C5-C6-C7 172°; C5-C6-C8-N9 -178°; C6-C8-N9-O10 123° | 3.4
- 4: C1-O2-C3-O4 1°; O2-C3-C5-C6 -165°; C3-C5-C6-C7 67°; C5-C6-C8-N9 60°; C6-C8-N9-O10 68° | 3.8
- 5: C1-O2-C3-O4 2°; O2-C3-C5-C6 -162°; C3-C5-C6-C7 71°; C5-C6-C8-N9 -64°; C6-C8-N9-O10 85° | 4.8